# Enthalpies of homolysis (calculated, gas phase, 298.15 K, machine-learned potential, ±2 kJ/mol)

## COCC(=O)N=Cc1cccs1

bond	radicals formed	enthalpy of homolysis (kJ/mol)
C-C	[CH2]OC + O=[C]N=Cc1cccs1	253
C-O	methoxy radical, C[O] + [CH2]C(=O)N=Cc1cccs1	327
C-N	COC[C]=O + [N]=Cc1cccs1	333
C-H	CO[CH]C(=O)N=Cc1cccs1 + hydrogen atom, [H]	353
C-O	methyl radical, [CH3] + [O]CC(=O)N=Cc1cccs1	355
C-H	[CH2]OCC(=O)N=Cc1cccs1 + hydrogen atom, [H]	410
C-H	COCC(=O)N=[C]c1cccs1 + hydrogen atom, [H]	416
C-C	[CH]=NC(=O)COC + [c]1cccs1	479
C-H	COCC(=O)N=Cc1c[c]cs1 + hydrogen atom, [H]	485
C-H	COCC(=O)N=Cc1[c]ccs1 + hydrogen atom, [H]	486
C-H	COCC(=O)N=Cc1cc[c]s1 + hydrogen atom, [H]	491

## FC(Cl)C1CO1

bond	radicals formed	enthalpy of homolysis (kJ/mol)
C-Cl	F[CH]C1CO1 + chlorine atom, [Cl]	349
C-C	F[CH]Cl + [CH]1CO1	402
C-H	F[C](Cl)C1CO1 + hydrogen atom, [H]	409
C-H	FC(Cl)[C]1CO1 + hydrogen atom, [H]	435
C-H	FC(Cl)C1[CH]O1 + hydrogen atom, [H]	436
C-F	fluorine atom, [F] + Cl[CH]C1CO1	457

## COC(=O)C1CC([N+](=O)[O-])OC1=O

bond	radicals formed	enthalpy of homolysis (kJ/mol)
C-N	COC(=O)C1C[CH]OC1=O + O=[N+][O-]	247
C-C	CO[C]=O + O=C1[CH]CC([N+](=O)[O-])O1	364
C-O	methyl radical, [CH3] + [O]C(=O)C1CC([N+](=O)[O-])OC1=O	382
C-H	COC(=O)[C]1CC([N+](=O)[O-])OC1=O + hydrogen atom, [H]	392
C-H	COC(=O)C1C[C]([N+](=O)[O-])OC1=O + hydrogen atom, [H]	408
C-H	[CH2]OC(=O)C1CC([N+](=O)[O-])OC1=O + hydrogen atom, [H]	420
C-H	COC(=O)C1[CH]C([N+](=O)[O-])OC1=O + hydrogen atom, [H]	427
C-O	methoxy radical, C[O] + O=[C]C1CC([N+](=O)[O-])OC1=O	431

## N=C(N)CCCl

bond	radicals formed	enthalpy of homolysis (kJ/mol)
C-C	[CH2]C(=N)N + [CH2]Cl	342
C-Cl	[CH2]CC(=N)N + chlorine atom, [Cl]	354
C-C	N=[C]N + [CH2]CCl	373
C-H	N=C(N)[CH]CCl + hydrogen atom, [H]	390
N-H	[N]=C(N)CCCl + hydrogen atom, [H]	402
C-N	N=[C]CCCl + amino radical, [NH2]	408
C-H	N=C(N)C[CH]Cl + hydrogen atom, [H]	408
N-H	[NH]C(=N)CCCl + hydrogen atom, [H]	421